Electron affinities of radicals (computed, gas phase, 298.15 K, from a machine-learned potential, ±2 kJ/mol):

radical	anion	electron affinity (kJ/mol)
COC(=O)CC(C)[CH]C(=O)O	COC(=O)CC(C)[CH-]C(=O)O	187
C=CCC(C)(C)[O]	C=CCC(C)(C)[O-]	205
COC(=O)[CH]C(C)CC(=O)O	COC(=O)[CH-]C(C)CC(=O)O	236
COC(=O)CC(C)CC([O])=O	COC(=O)CC(C)CC(=O)[O-]	343
CSCP([O])(=O)O	CSCP(=O)([O-])O	393